# Tautomeric equilibria (computed, gas phase, 298.15 K, machine-learned potential, ±0.5 kcal/mol)

tautomer A	tautomer B	ΔH (A to B) (kcal/mol)	ΔG (A to B) (kcal/mol)
CCNC(=O)OCNC(C)=O	CCN=C(O)OCNC(C)=O	19.1	19.3
CCNC(=O)OCNC(C)=O	C=C(O)NCOC(O)=NCC	41.3	43.1
CCNC(=O)OCNC(C)=O	CCN=C(O)OCN=C(C)O	29.9	31.5
CCNC(=O)OCNC(C)=O	CCNC(=O)OCN=C(C)O	12.2	13.6